Geometry and vibrations, computed (isolated molecules, Å, at the energy minimum):

**CC(=O)CCOC(=N)CN, C6H12N2O2**

22
CC(=O)CCOC(=N)CN
H -3.0973 -0.3051 0.7359
H 1.0165 -0.8761 0.2008
O 3.2693 1.2658 0.1120
C 3.6317 -0.8754 1.0886
C -2.9865 0.1568 -0.2454
C 1.2858 0.0710 0.6699
H -3.3239 1.1915 -0.1461
H -4.5999 -0.9400 -0.8484
C 2.7814 0.2580 0.5767
H 4.6807 -0.6012 1.0394
C -1.5119 0.1825 -0.5706
H 1.0165 -0.0093 1.7266
N -3.7174 -0.6301 -1.2261
H -1.6032 -1.1050 -1.8931
H 3.4539 -1.7652 0.4840
O -0.8834 1.0722 0.2189
H -3.9222 -0.0777 -2.0472
H 0.7903 2.1588 0.4771
C 0.5302 1.2096 0.0198
H 3.3561 -1.1216 2.1139
H 0.7441 1.2524 -1.0451
N -0.9107 -0.5117 -1.4416

Frequencies (harmonic, cm-1): 36, 50, 57, 98, 113, 132, 184, 215, 247, 293, 367, 414, 474, 499, 564, 603, 658, 756, 838, 860, 887, 924, 950, 955, 999, 1016, 1101, 1116, 1126, 1141, 1185, 1198, 1256, 1318, 1337, 1343, 1371, 1398, 1424, 1462, 1466, 1476, 1486, 1494, 1500, 1663, 1722, 1770, 3031, 3040, 3046, 3090, 3094, 3097, 3116, 3159, 3164, 3486, 3526, 3616
Zero-point energy: 490 kJ/mol
Entropy at 298.15 K (vibrations below 60 cm^-1 counted as 60): 452.4 J/(mol K)
Rotational constants (GHz): 3.810, 0.503, 0.483

**CC(=O)CCOC(=N)C[Si](C)(C)C, C9H19NO2Si**

32
CC(=O)CCOC(=N)C[Si](C)(C)C
C -1.3897 0.7842 -1.2069
H -4.0867 1.0883 0.5917
C 2.1754 -1.4999 -0.7309
H -2.5192 -1.2560 1.2605
H -1.3910 1.7586 -1.6978
N -0.5474 -2.6618 0.1596
Si -1.6062 0.9702 0.6395
H -3.4527 1.7633 2.0927
H -3.3769 2.7019 0.6048
C -3.2861 1.6957 1.0165
H -1.4159 -0.6363 2.4940
O 2.8436 0.7121 -0.1210
H 3.1810 -0.3971 -3.0408
H 3.0684 1.3193 -2.5606
C -0.2633 2.0438 1.3494
C -1.5614 -0.7592 1.4182
H 1.6056 0.3543 -2.8623
O 0.7358 -1.0795 1.1875
C 2.5723 -0.0657 -1.0093
H -0.4427 0.2939 -1.4387
H 2.9997 -2.1356 -1.0703
C 1.8964 -1.7802 0.7283
H -1.5215 -2.9152 0.0405
H -2.1893 0.1853 -1.6458
C 2.6200 0.3358 -2.4609
C -0.4638 -1.6089 0.8700
H 1.7560 -2.8471 0.8867
H -0.3233 3.0524 0.9360
H 2.7038 -1.4036 1.3494
H -0.3591 2.1232 2.4335
H 0.7241 1.6397 1.1270
H 1.3143 -1.7757 -1.3407

Frequencies (harmonic, cm-1): 26, 45, 55, 65, 77, 105, 115, 140, 143, 160, 167, 172, 194, 209, 220, 223, 260, 318, 347, 423, 449, 475, 556, 601, 633, 672, 680, 686, 704, 716, 722, 770, 791, 809, 836, 846, 869, 875, 881, 896, 957, 971, 1025, 1070, 1122, 1126, 1149, 1188, 1200, 1245, 1286, 1291, 1300, 1321, 1380, 1389, 1408, 1435, 1447, 1451, 1456, 1457, 1462, 1468, 1470, 1474, 1479, 1485, 1487, 1691, 1775, 3026, 3026, 3027, 3033, 3042, 3044, 3085, 3097, 3103, 3105, 3109, 3110, 3110, 3111, 3112, 3126, 3150, 3162, 3529
Zero-point energy: 709 kJ/mol
Entropy at 298.15 K (vibrations below 60 cm^-1 counted as 60): 566.6 J/(mol K)
Rotational constants (GHz): 0.935, 0.476, 0.397